## Conformers (computed, isolated molecules, atoms numbered as in the SMILES, hydrogens last, machine-learned potential, ±0.4 kJ/mol)

### CC(=O)NCC(=O)Cc1ccncc1

conformer: shape | energy above the lowest (kJ/mol)
1: C1-C2-N4-C5 180°; C2-N4-C5-C6 179°; N4-C5-C6-O7 3°; C5-C6-C8-C9 83°; C6-C8-C9-C10 68° | 0.00
2: C1-C2-N4-C5 -179°; C2-N4-C5-C6 -93°; N4-C5-C6-O7 -133°; C5-C6-C8-C9 -84°; C6-C8-C9-C10 132° | 1.23
3: C1-C2-N4-C5 -180°; C2-N4-C5-C6 -179°; N4-C5-C6-O7 0°; C5-C6-C8-C9 173°; C6-C8-C9-C10 -95° | 3.56
4: C1-C2-N4-C5 -172°; C2-N4-C5-C6 66°; N4-C5-C6-O7 30°; C5-C6-C8-C9 -50°; C6-C8-C9-C10 -69° | 4.65
5: C1-C2-N4-C5 -168°; C2-N4-C5-C6 71°; N4-C5-C6-O7 12°; C5-C6-C8-C9 64°; C6-C8-C9-C10 40° | 4.71

### CC(=O)OCC(=O)CC(C)C

1: C1-C2-O4-C5 174°; C2-O4-C5-C6 -69°; O4-C5-C6-O7 -13°; C5-C6-C8-C9 163°; C6-C8-C9-C10 168° | 0.00
2: C1-C2-O4-C5 -175°; C2-O4-C5-C6 69°; O4-C5-C6-O7 12°; C5-C6-C8-C9 170°; C6-C8-C9-C10 -68° | 1.43
3: C1-C2-O4-C5 -179°; C2-O4-C5-C6 -80°; O4-C5-C6-O7 176°; C5-C6-C8-C9 -170°; C6-C8-C9-C10 -167° | 3.13
4: C1-C2-O4-C5 175°; C2-O4-C5-C6 -70°; O4-C5-C6-O7 -10°; C5-C6-C8-C9 55°; C6-C8-C9-C10 59° | 3.98
5: C1-C2-O4-C5 -180°; C2-O4-C5-C6 -124°; O4-C5-C6-O7 -152°; C5-C6-C8-C9 66°; C6-C8-C9-C10 -176° | 6.93

### CC(=O)OCC(=O)CC(N)=O

1: C1-C2-O4-C5 177°; C2-O4-C5-C6 -66°; O4-C5-C6-O7 152°; C5-C6-C8-C9 102°; C6-C8-C9-N10 58° | 0.00
2: C1-C2-O4-C5 -174°; C2-O4-C5-C6 68°; O4-C5-C6-O7 9°; C5-C6-C8-C9 83°; C6-C8-C9-N10 -1°; hydrogen bond N10-H···O3 2.00 Å | 0.90
3: C1-C2-O4-C5 -176°; C2-O4-C5-C6 71°; O4-C5-C6-O7 9°; C5-C6-C8-C9 -146°; C6-C8-C9-N10 -41°; hydrogen bond N10-H···O7 2.03 Å | 2.09
4: C1-C2-O4-C5 -173°; C2-O4-C5-C6 74°; O4-C5-C6-O7 0°; C5-C6-C8-C9 120°; C6-C8-C9-N10 47°; hydrogen bond N10-H···O7 2.11 Å | 4.06
5: C1-C2-O4-C5 177°; C2-O4-C5-C6 -67°; O4-C5-C6-O7 -21°; C5-C6-C8-C9 62°; C6-C8-C9-N10 132° | 8.34

### CC(=O)OCC(=O)C[C@@H]1CO1

1: C1-C2-O4-C5 -175°; C2-O4-C5-C6 73°; O4-C5-C6-O7 0°; C5-C6-C8-C9 76°; C6-C8-C9-C10 14° | 0.00
2: C1-C2-O4-C5 -172°; C2-O4-C5-C6 74°; O4-C5-C6-O7 1°; C5-C6-C8-C9 -87°; C6-C8-C9-C10 142° | 1.95
3: C1-C2-O4-C5 176°; C2-O4-C5-C6 -69°; O4-C5-C6-O7 -12°; C5-C6-C8-C9 -64°; C6-C8-C9-C10 151° | 3.92
4: C1-C2-O4-C5 173°; C2-O4-C5-C6 -71°; O4-C5-C6-O7 -10°; C5-C6-C8-C9 169°; C6-C8-C9-C10 -96° | 4.53
5: C1-C2-O4-C5 -177°; C2-O4-C5-C6 70°; O4-C5-C6-O7 11°; C5-C6-C8-C9 175°; C6-C8-C9-C10 -91° | 5.08

### CC(=O)OCC(=O)CCC#N

1: C1-C2-O4-C5 176°; C2-O4-C5-C6 -68°; O4-C5-C6-O7 -15°; C5-C6-C8-C9 174°; C6-C8-C9-C10 -180° | 0.00
2: C1-C2-O4-C5 -178°; C2-O4-C5-C6 -79°; O4-C5-C6-O7 176°; C5-C6-C8-C9 -176°; C6-C8-C9-C10 179° | 1.22
3: C1-C2-O4-C5 -176°; C2-O4-C5-C6 67°; O4-C5-C6-O7 18°; C5-C6-C8-C9 -162°; C6-C8-C9-C10 71° | 1.26
4: C1-C2-O4-C5 177°; C2-O4-C5-C6 74°; O4-C5-C6-O7 -170°; C5-C6-C8-C9 166°; C6-C8-C9-C10 -71° | 3.71
5: C1-C2-O4-C5 -175°; C2-O4-C5-C6 67°; O4-C5-C6-O7 17°; C5-C6-C8-C9 98°; C6-C8-C9-C10 -177° | 4.62

### CC(=O)OCC(=O)CCN

1: C1-C2-O4-C5 173°; C2-O4-C5-C6 -70°; O4-C5-C6-O7 -8°; C5-C6-C8-C9 -98°; C6-C8-C9-N10 64°; hydrogen bond N10-H···O3 2.22 Å | 0.00
2: C1-C2-O4-C5 174°; C2-O4-C5-C6 -70°; O4-C5-C6-O7 -11°; C5-C6-C8-C9 168°; C6-C8-C9-N10 -63° | 3.46
3: C1-C2-O4-C5 -178°; C2-O4-C5-C6 -79°; O4-C5-C6-O7 174°; C5-C6-C8-C9 -172°; C6-C8-C9-N10 65° | 6.42
4: C1-C2-O4-C5 174°; C2-O4-C5-C6 -70°; O4-C5-C6-O7 -12°; C5-C6-C8-C9 169°; C6-C8-C9-N10 -64° | 7.82
5: C1-C2-O4-C5 -175°; C2-O4-C5-C6 69°; O4-C5-C6-O7 14°; C5-C6-C8-C9 -173°; C6-C8-C9-N10 178° | 10.92